Computed conformers (gas phase, atoms numbered as in the SMILES, hydrogens last, from a machine-learned potential, ±0.4 kJ/mol):

N#Cc1ccc(CC(=O)/N=C\[SiH3])cc1:

conformer,shape,ΔE (kJ/mol)
1,C5-C6-C7-C8 78°; C6-C7-C8-O9 -108°; C7-C8-N10-C11 -135°,0.00
2,C5-C6-C7-C8 95°; C6-C7-C8-O9 104°; C7-C8-N10-C11 131°,0.06
3,C5-C6-C7-C8 75°; C6-C7-C8-O9 -109°; C7-C8-N10-C11 -137°,0.07
4,C5-C6-C7-C8 -89°; C6-C7-C8-O9 101°; C7-C8-N10-C11 -164°,2.28

NC(=O)/C=N\C(=O)CS:

conformer,shape,ΔE (kJ/mol)
1,H10-N1-C2-O3 -6°; N1-C2-C4-N5 -44°; C4-N5-C6-O7 76°; N5-C6-C8-S9 78°; C6-C8-S9-H15 -73°; hydrogen bond N1-H···O7 2.09 Å,0.00
2,H10-N1-C2-O3 173°; N1-C2-C4-N5 -30°; C4-N5-C6-O7 78°; N5-C6-C8-S9 161°; C6-C8-S9-H15 44°; hydrogen bond N1-H···O7 2.09 Å,3.22
3,H10-N1-C2-O3 -173°; N1-C2-C4-N5 32°; C4-N5-C6-O7 -73°; N5-C6-C8-S9 80°; C6-C8-S9-H15 -64°; hydrogen bond N1-H···O7 2.04 Å,6.21
4,H10-N1-C2-O3 5°; N1-C2-C4-N5 35°; C4-N5-C6-O7 72°; N5-C6-C8-S9 118°; C6-C8-S9-H15 58°,8.21

NC(=O)/C=N/C(=O)C[N+](=O)[O-]:

conformer,shape,ΔE (kJ/mol)
1,H12-N1-C2-O3 180°; N1-C2-C4-N5 -6°; C4-N5-C6-O7 55°; N5-C6-C8-N9 31°; C6-C8-N9-O10 61°,0.00
2,H12-N1-C2-O3 -178°; N1-C2-C4-N5 2°; C4-N5-C6-O7 -62°; N5-C6-C8-N9 -41°; C6-C8-N9-O10 127°,0.08
3,H12-N1-C2-O3 -3°; N1-C2-C4-N5 1°; C4-N5-C6-O7 48°; N5-C6-C8-N9 179°; C6-C8-N9-O10 92°,3.29

NC(=O)/C=N\C(=O)Cc1ccc([N+](=O)[O-])cc1:

conformer,shape,ΔE (kJ/mol)
1,H18-N1-C2-O3 176°; N1-C2-C4-N5 45°; C4-N5-C6-O7 -82°; N5-C6-C8-C9 -69°; C6-C8-C9-C10 96°; hydrogen bond N1-H···O7 2.15 Å,0.00
2,H18-N1-C2-O3 1°; N1-C2-C4-N5 38°; C4-N5-C6-O7 -80°; N5-C6-C8-C9 -88°; C6-C8-C9-C10 -85°; hydrogen bond N1-H···O7 2.14 Å,0.23
3,H18-N1-C2-O3 -1°; N1-C2-C4-N5 -39°; C4-N5-C6-O7 80°; N5-C6-C8-C9 91°; C6-C8-C9-C10 85°; hydrogen bond N1-H···O7 2.14 Å,0.26

NC(=O)/C=N/C(=O)Cc1cccs1:

conformer,shape,ΔE (kJ/mol)
1,H14-N1-C2-O3 177°; N1-C2-C4-N5 -1°; C4-N5-C6-O7 -89°; N5-C6-C8-C9 -66°; C6-C8-C9-C10 104°,0.00
2,H14-N1-C2-O3 -177°; N1-C2-C4-N5 -1°; C4-N5-C6-O7 74°; N5-C6-C8-C9 55°; C6-C8-C9-C10 -107°,0.52
3,H14-N1-C2-O3 -178°; N1-C2-C4-N5 -1°; C4-N5-C6-O7 80°; N5-C6-C8-C9 64°; C6-C8-C9-C10 72°,0.53
4,H14-N1-C2-O3 2°; N1-C2-C4-N5 1°; C4-N5-C6-O7 -53°; N5-C6-C8-C9 70°; C6-C8-C9-C10 78°,4.76
5,H14-N1-C2-O3 -179°; N1-C2-C4-N5 0°; C4-N5-C6-O7 52°; N5-C6-C8-C9 -73°; C6-C8-C9-C10 -68°,4.97

NC(=O)/C=N\C(=O)Cc1ccncc1:

conformer,shape,ΔE (kJ/mol)
1,H15-N1-C2-O3 -179°; N1-C2-C4-N5 -39°; C4-N5-C6-O7 81°; N5-C6-C8-C9 95°; C6-C8-C9-C10 85°; hydrogen bond N1-H···O7 2.15 Å,0.00
2,H15-N1-C2-O3 -170°; N1-C2-C4-N5 29°; C4-N5-C6-O7 -79°; N5-C6-C8-C9 -159°; C6-C8-C9-C10 112°; hydrogen bond N1-H···O7 2.09 Å,5.35